Reaction enthalpies from bond strengths (computed, gas phase, 298.15 K, bond dissociation enthalpies in kJ/mol, machine-learned potential, ±2 kJ/mol)

COC(=O)C1CC(S(C)(=O)=O)CO1 + S → COC(=O)S + CS(=O)(=O)C1CCOC1; broken C-C in COC(=O)C1CC(S(C)(=O)=O)CO1 362.5, S-H in S 380.5; formed C-S in COC(=O)S 331.8, C-H in CS(=O)(=O)C1CCOC1 394.4; ΔH 743.0 - 726.2 = 16.8 kJ/mol